**Calculated tautomeric equilibria (isolated molecules, 298.15 K, ±3 kJ/mol)**

tautomer A,tautomer B,ΔH (A to B) (kJ/mol),ΔG (A to B) (kJ/mol)
CS(=O)(=O)c1cc2cccc(C(N)=O)c2[nH]1,CS(=O)(=O)C1=CC2=CC=CC(C(=N)O)C2=N1,210.2,210.3
CS(=O)(=O)c1cc2cccc(C(N)=O)c2[nH]1,CS(=O)(=O)c1cc2cccc(C(=N)O)c2[nH]1,52.7,54.2
CS(=O)(=O)c1cc2cccc(C(N)=O)c2[nH]1,CS(=O)(=O)C1=CC2=CC=CC(C(N)=O)C2=N1,153.4,152.2
CS(=O)(=O)c1cc2cccc(C=O)c2[nH]1,CS(=O)(=O)C1=Cc2cccc(=CO)c2=N1,89.2,91.1
CS(=O)(=O)c1cc2cccc(C=O)c2[nH]1,CS(=O)(=O)C1=CC2=CC=CC(C=O)C2=N1,179.3,174.6
CS(=O)(=O)c1cc2cccc([N+](=O)[O-])c2[nH]1,CS(=O)(=O)C1=CC2=CC=CC([N+](=O)[O-])C2=N1,177.5,173.5